## Conformers of NC[C@@]1(C(N)=O)C[C@@]2(SCc3ccsc3)OC[C@]3(N)OC[C@]23N1 (computed, gas phase, atoms numbered as in the SMILES, hydrogens last, from a machine-learned potential, ±0.004 eV)

conformer: shape | relative energy (eV)
1: H24-N1-C2-C3 153°; N1-C2-C3-C4 63°; C2-C3-C4-N5 -143°; C3-C4-N5-H28 16°; C7-C8-S9-C10 -47° | 0.000
2: H24-N1-C2-C3 -65°; N1-C2-C3-C4 70°; C2-C3-C4-N5 96°; C3-C4-N5-H28 13°; C7-C8-S9-C10 74° | 0.075
3: H24-N1-C2-C3 174°; N1-C2-C3-C4 -71°; C2-C3-C4-N5 -104°; C3-C4-N5-H28 3°; C7-C8-S9-C10 60°; hydrogen bond N1-H···O6 2.23 Å | 0.085
4: H24-N1-C2-C3 -60°; N1-C2-C3-C4 59°; C2-C3-C4-N5 67°; C3-C4-N5-H28 22°; C7-C8-S9-C10 76° | 0.117
5: H24-N1-C2-C3 -77°; N1-C2-C3-C4 -71°; C2-C3-C4-N5 56°; C3-C4-N5-H28 -174°; C7-C8-S9-C10 77°; hydrogen bond N5-H···N1 2.06 Å | 0.130